Electron affinities of radicals, computed (isolated molecules, 298.15 K, from a machine-learned potential, ±0.02 eV)

radical	anion	electron affinity (eV)
CC(=O)O[CH]C(=O)OCC(C)(C)C	CC(=O)O[CH-]C(=O)OCC(C)(C)C	1.899
[CH2]C(=O)OCC(=O)OCC(C)(C)C	[CH2-]C(=O)OCC(=O)OCC(C)(C)C	2.154
CC(=O)O[CH]C(=O)OCC=O	CC(=O)O[CH-]C(=O)OCC=O	2.191
CC(=O)OCC(=O)O[CH]C(=O)O	CC(=O)OCC(=O)O[CH-]C(=O)O	2.203
[CH2]C(=O)OCC(=O)OCC=O	[CH2-]C(=O)OCC(=O)OCC=O	2.259
CC(=O)O[CH]C(=O)OCCCO	CC(=O)O[CH-]C(=O)OCCCO	2.297
[CH2]C(=O)OCC(=O)OCCCO	[CH2-]C(=O)OCC(=O)OCCCO	2.318
CC(=O)OCC(=O)O[CH]C=O	CC(=O)OCC(=O)O[CH-]C=O	2.320
CC(=O)OCC(=O)OCCC[O]	CC(=O)OCC(=O)OCCC[O-]	2.392
CC(=O)O[CH]C(=O)OCC(=O)O	CC(=O)O[CH-]C(=O)OCC(=O)O	2.864
CC(=O)OCC(=O)OCC([O])=O	CC(=O)OCC(=O)OCC(=O)[O-]	4.030